Conformers (computed, gas phase, atoms numbered as in the SMILES, hydrogens last, machine-learned potential, ±0.004 eV):

**CCC(=O)/C=C/CCc1ccccc1**

conformer: shape, relative energy (eV)
1: C1-C2-C3-O4 1°; C2-C3-C5-C6 0°; C5-C6-C7-C8 -117°; C6-C7-C8-C9 -60°; C7-C8-C9-C10 -76°, 0.000
2: C1-C2-C3-O4 0°; C2-C3-C5-C6 -177°; C5-C6-C7-C8 -108°; C6-C7-C8-C9 65°; C7-C8-C9-C10 81°, 0.006
3: C1-C2-C3-O4 -2°; C2-C3-C5-C6 -1°; C5-C6-C7-C8 -116°; C6-C7-C8-C9 63°; C7-C8-C9-C10 75°, 0.017
4: C1-C2-C3-O4 0°; C2-C3-C5-C6 0°; C5-C6-C7-C8 -117°; C6-C7-C8-C9 -180°; C7-C8-C9-C10 -89°, 0.022
5: C1-C2-C3-O4 -1°; C2-C3-C5-C6 0°; C5-C6-C7-C8 -1°; C6-C7-C8-C9 -180°; C7-C8-C9-C10 89°, 0.027

**CCC(=O)/C=C/CCl**

1: C1-C2-C3-O4 0°; C2-C3-C5-C6 180°; C5-C6-C7-Cl8 0°, 0.000
2: C1-C2-C3-O4 1°; C2-C3-C5-C6 -2°; C5-C6-C7-Cl8 -121°, 0.005
3: C1-C2-C3-O4 0°; C2-C3-C5-C6 -174°; C5-C6-C7-Cl8 -117°, 0.018
4: C1-C2-C3-O4 0°; C2-C3-C5-C6 0°; C5-C6-C7-Cl8 1°, 0.036
5: C1-C2-C3-O4 97°; C2-C3-C5-C6 -5°; C5-C6-C7-Cl8 -119°, 0.047

**CCC(=O)/C=C\CN**

1: C1-C2-C3-O4 3°; C2-C3-C5-C6 161°; C5-C6-C7-N8 80°; C6-C7-N8-H18 53°, 0.000
2: C1-C2-C3-O4 -3°; C2-C3-C5-C6 -171°; C5-C6-C7-N8 167°; C6-C7-N8-H18 -71°, 0.006
3: C1-C2-C3-O4 -2°; C2-C3-C5-C6 -158°; C5-C6-C7-N8 -88°; C6-C7-N8-H18 -171°, 0.009

**CCC(=O)/C=C/CNC(C)=O**

1: C1-C2-C3-O4 2°; C2-C3-C5-C6 1°; C5-C6-C7-N8 -121°; C6-C7-N8-C9 -78°; C7-N8-C9-C10 176°, 0.000
2: C1-C2-C3-O4 0°; C2-C3-C5-C6 1°; C5-C6-C7-N8 -121°; C6-C7-N8-C9 -81°; C7-N8-C9-C10 178°, 0.000
3: C1-C2-C3-O4 1°; C2-C3-C5-C6 2°; C5-C6-C7-N8 -4°; C6-C7-N8-C9 98°; C7-N8-C9-C10 -177°, 0.011
4: C1-C2-C3-O4 -1°; C2-C3-C5-C6 178°; C5-C6-C7-N8 108°; C6-C7-N8-C9 -82°; C7-N8-C9-C10 177°, 0.032
5: C1-C2-C3-O4 1°; C2-C3-C5-C6 -175°; C5-C6-C7-N8 -105°; C6-C7-N8-C9 80°; C7-N8-C9-C10 -176°, 0.033

**CCC(=O)/C=C/COC**

1: C1-C2-C3-O4 0°; C2-C3-C5-C6 -180°; C5-C6-C7-O8 0°; C6-C7-O8-C9 180°, 0.000
2: C1-C2-C3-O4 0°; C2-C3-C5-C6 -1°; C5-C6-C7-O8 0°; C6-C7-O8-C9 180°, 0.025
3: C1-C2-C3-O4 1°; C2-C3-C5-C6 177°; C5-C6-C7-O8 -9°; C6-C7-O8-C9 -82°, 0.037
4: C1-C2-C3-O4 1°; C2-C3-C5-C6 1°; C5-C6-C7-O8 -126°; C6-C7-O8-C9 71°, 0.037
5: C1-C2-C3-O4 2°; C2-C3-C5-C6 1°; C5-C6-C7-O8 -131°; C6-C7-O8-C9 -179°, 0.041

**CCC(=O)/C=C/CS**

1: C1-C2-C3-O4 0°; C2-C3-C5-C6 0°; C5-C6-C7-S8 -117°; C6-C7-S8-H18 60°, 0.000
2: C1-C2-C3-O4 0°; C2-C3-C5-C6 -179°; C5-C6-C7-S8 -117°; C6-C7-S8-H18 58°, 0.017
3: C1-C2-C3-O4 -95°; C2-C3-C5-C6 3°; C5-C6-C7-S8 116°; C6-C7-S8-H18 -59°, 0.041
4: C1-C2-C3-O4 -93°; C2-C3-C5-C6 1°; C5-C6-C7-S8 -119°; C6-C7-S8-H18 60°, 0.045